**Bonds broken and formed (computed, gas phase, 298.15 K, bond dissociation enthalpies in kJ/mol, ±2 kJ/mol)**

CC(=O)Nc1cc(N(C)C)on1 + Br -> CN(C)c1cc(Br)no1 + CC(N)=O
Broken: C-N in CC(=O)Nc1cc(N(C)C)on1 482.6, Br-H in Br 364.7
Formed: C-Br in CN(C)c1cc(Br)no1 346.8, N-H in CC(N)=O 466.9
ΔH = 847.3 - 813.7 = 33.6 kJ/mol